Reaction enthalpies from bond strengths, calculated (gas phase, 298.15 K, bond dissociation enthalpies in kJ/mol, ±2 kJ/mol)

CC(=O)OC(=S)CS + C → COC(C)=O + S=CCS; broken O-C in CC(=O)OC(=S)CS 356.7, C-H in C 438.0; formed O-C in COC(C)=O 364.8, C-H in S=CCS 391.2; ΔH 794.7 - 756.0 = 38.7 kJ/mol

CC(=O)OCC(=S)[N+](=O)[O-] + O → CC(=O)OCO + O=[N+]([O-])C=S; broken C-C in CC(=O)OCC(=S)[N+](=O)[O-] 360.2, O-H in O 496.4; formed C-O in CC(=O)OCO 421.3, C-H in O=[N+]([O-])C=S 399.4; ΔH 856.6 - 820.7 = 35.9 kJ/mol